## Bond dissociation enthalpies (computed, isolated molecules, 298.15 K, ±0.5 kcal/mol)

### Cc1ccc(O)cc1

bond,radicals formed,bond dissociation enthalpy (kcal/mol)
O-H,Cc1ccc([O])cc1 + [H] (hydrogen atom),85.9
C-H,[CH2]c1ccc(O)cc1 + [H] (hydrogen atom),89.0
C-C,[CH3] (methyl radical) + Oc1cc[c]cc1,103.7
C-O,Cc1cc[c]cc1 + [OH] (hydroxyl radical),111.2
C-H,Cc1[c]cc(O)cc1 + [H] (hydrogen atom),112.5
C-H,Cc1c[c]c(O)cc1 + [H] (hydrogen atom),113.0

### N#CNC(=S)N[N+](=O)[O-]

bond,radicals formed,bond dissociation enthalpy (kcal/mol)
N-N,N#CNC([NH])=S + O=[N+][O-],33.4
C-N,N#C[NH] + O=[N+]([O-])N[C]=S,77.2
N-H,N#CNC(=S)[N][N+](=O)[O-] + [H] (hydrogen atom),87.6
C-N,N#CN[C]=S + [NH][N+](=O)[O-],88.6
N-H,N#C[N]C(=S)N[N+](=O)[O-] + [H] (hydrogen atom),89.7
C-N,[C]#N + [NH]C(=S)N[N+](=O)[O-],100.3